## Isomers, calculated (isolated molecules, 298.15 K)

### C5H8O3 (±0.18 kcal/mol)

isomer	relative enthalpy (kcal/mol)
CO/C=C/C(=O)CO	0.0
CO/C=C\C(=O)CO	2.7

### C12H21N4O5P (±0.3 kcal/mol)

isomer	relative enthalpy (kcal/mol)
C[P@](C[N+](=O)[O-])[C@@]1(Oc2c[nH]c(CN)c2O)CCO[C@@H](N)C1	0.0
C[P@](C[N+](=O)[O-])[C@]1(Oc2c[nH]c(CN)c2O)CCO[C@@H](N)C1	0.8
C[P@](C[N+](=O)[O-])[C@@]1(Oc2c[nH]c(CN)c2O)CCO[C@H](N)C1	1.8

### C12H21BCl2FN3O3 (±0.3 kcal/mol)

isomer	relative enthalpy (kcal/mol)
C[C@H](NO)C(C)(C)[C@H](C#N)[C@]1(Cl)C[C@@H](B(O)O)NC[C@]1(F)Cl	0.0
C[C@H](NO)C(C)(C)[C@H](C#N)[C@]1(Cl)C[C@H](B(O)O)NC[C@]1(F)Cl	1.7
C[C@H](NO)C(C)(C)[C@H](C#N)[C@]1(Cl)C[C@@H](B(O)O)NC[C@@]1(F)Cl	1.8
C[C@H](NO)C(C)(C)[C@H](C#N)[C@@]1(Cl)C[C@H](B(O)O)NC[C@]1(F)Cl	1.9

### C10H18S (±0.2 kcal/mol)

isomer	relative enthalpy (kcal/mol)
CS[C@H]1CC[C@H](C2CCC2)C1	0.0
CS[C@H]1CC[C@@H](C2CCC2)C1	0.5

### C10H11BrO2 (±0.2 kcal/mol)

isomer	relative enthalpy (kcal/mol)
COc1ccc(/C=C/[C@H](O)Br)cc1	0.0
COc1ccc(/C=C\[C@H](O)Br)cc1	1.2

### C9H7F3O2 (±0.6 kcal/mol)

isomer	relative enthalpy (kcal/mol)
O=C(CC(F)(F)F)c1cccc(O)c1	0.0
O=C(CO)c1cccc(C(F)(F)F)c1	3.8